Reaction energies, computed (isolated molecules, 298.15 K, ±0.03 eV):

reaction                                                 heat of reaction (eV)  Gibbs energy of reaction (eV)
OC=COCC(F)(F)F + C (methane) = CC(F)(F)F + COC=CO        -0.037                 -0.110
OC=COCC(F)(F)F + BrBr (bromine) = OC(Br)C(Br)OCC(F)(F)F  -1.235                 -0.711